# Bond lengths and angles, calculated (isolated molecules, atoms numbered as in the SMILES, hydrogens last)

## OCC[C@H]1CCCC[C@]2(C(F)F)CSCC[C@@H]12

bond: length (Å)
O1-C2: 1.424
C2-C3: 1.520
C3-C4: 1.536
C4-C5: 1.529
C5-C6: 1.525
C6-C7: 1.547
C7-C8: 1.527
C8-C9: 1.549
C9-C10: 1.520
C10-F11: 1.365
C10-F12: 1.363
C9-C13: 1.543
C13-S14: 1.804
S14-C15: 1.802
C15-C16: 1.519
C16-C17: 1.536
C17-C4: 1.550
C17-C9: 1.555

angle: value (degrees)
O1-C2-C3: 112.6
C2-C3-C4: 111.9
C3-C4-C5: 109.6
C3-C4-C17: 117.2
C5-C4-C17: 114.3
C4-C5-C6: 115.2
C5-C6-C7: 115.3
C6-C7-C8: 115.0
C7-C8-C9: 114.9
C8-C9-C10: 108.5
C8-C9-C13: 106.1
C8-C9-C17: 112.9
C10-C9-C13: 107.6
C10-C9-C17: 113.2

## OCC[C@H]1CCCCN1

bond: length (Å)
O1-C2: 1.413
C2-C3: 1.521
C3-C4: 1.522
C4-C5: 1.527
C5-C6: 1.525
C6-C7: 1.525
C7-C8: 1.524
C8-N9: 1.464
N9-C4: 1.472

angle: value (degrees)
O1-C2-C3: 113.0
C2-C3-C4: 113.6
C3-C4-C5: 112.3
C3-C4-N9: 109.8
C5-C4-N9: 112.1
C4-C5-C6: 111.1
C5-C6-C7: 110.6
C6-C7-C8: 110.4
C7-C8-N9: 113.3
C8-N9-C4: 112.2